# Geometry, calculated (isolated molecules, Å, at the energy minimum)

## [N-]=[N+]=NC(=O)CS, C2H3N3OS

Rotational constants (GHz): 5.717, 1.140, 1.067

10
C2H3N3OS
N 0.114 1.434 -0.008
N -0.816 2.942 1.569
N -0.385 2.191 0.856
C 0.152 0.086 0.433
H -1.308 -2.120 -0.605
C 0.665 -0.833 -0.638
S -0.726 -1.466 -1.616
H 1.304 -0.298 -1.335
H 1.208 -1.653 -0.178
O -0.209 -0.282 1.523

## S[C@H]1[C@H](Cl)[C@H]1C/C=C/C1CCCCCCC1, C14H23ClS

Rotational constants (GHz): 0.773, 0.156, 0.139

39
C14H23ClS
C -0.238 0.369 0.685
C -1.465 0.822 -0.135
H 0.604 1.012 0.424
H -0.990 3.735 3.182
C 1.855 -2.843 -2.141
H 0.547 2.903 3.151
H 0.122 4.557 1.309
H 2.195 -4.232 -3.828
H -1.072 -0.448 2.475
C 1.663 -2.781 -0.644
C -1.392 3.419 0.280
H 2.681 -2.261 -2.531
H -1.349 1.483 3.823
H 2.579 -3.125 -0.157
H -1.436 4.326 -0.325
C -0.467 0.423 2.205
C 1.325 -1.387 -0.210
C 1.566 -4.087 -2.962
H -2.214 2.375 -1.392
Cl 0.604 -1.945 -4.496
C -0.415 2.983 2.636
C -1.381 2.242 -0.698
C 0.658 -2.895 -3.025
C -1.163 1.660 2.761
H 2.081 -0.623 -0.376
H -2.315 3.409 0.866
H 0.671 3.006 0.758
H -0.310 -2.969 -2.553
H 0.497 0.289 2.704
H 2.005 -5.982 -1.632
C 0.149 -1.030 0.305
H 0.866 -3.464 -0.350
H -0.609 -1.795 0.465
H -2.150 1.758 2.305
H -2.378 0.701 0.455
C -0.178 3.512 1.217
H -0.471 2.310 -1.302
S 0.893 -5.578 -2.257
H -1.569 0.151 -0.991

## S[C@H]1[C@H](Cl)[C@H]1C/C=C\C1CCCCCCC1, C14H23ClS

Rotational constants (GHz): 0.729, 0.197, 0.187

39
C14H23ClS
C 1.350 1.546 0.390
C 0.631 0.652 -3.095
C 0.300 2.541 -0.111
C -1.691 -2.410 2.286
H 1.046 -2.347 2.611
H 1.400 1.664 1.476
H -1.019 0.586 2.278
H -1.464 -3.094 3.095
H -1.164 1.795 -3.098
H -0.499 -3.323 0.785
H 2.905 -0.636 -0.768
C -2.478 -1.196 2.739
C -3.138 -2.291 1.954
H 0.199 -0.308 -3.392
H 0.005 -0.039 -0.146
H 2.404 1.363 -2.108
C 1.881 -0.472 -1.117
C 0.108 2.710 -1.619
S -2.302 0.390 1.945
H 2.635 -0.071 -3.062
H -0.983 0.851 -1.653
H -0.668 2.259 0.317
H 1.490 -1.458 -1.383
C -0.642 -2.322 1.203
C 1.067 0.062 0.075
H 2.321 -0.565 1.766
C 0.662 -1.815 1.746
H 0.873 1.176 -4.023
Cl -4.307 -3.321 2.755
C 1.382 -0.795 1.269
H -0.598 3.531 -1.753
C 1.945 0.405 -2.361
H -3.413 -2.082 0.931
H 0.544 3.519 0.309
H 1.041 3.044 -2.081
H -1.001 -1.688 0.394
H 2.340 1.823 0.017
C -0.430 1.475 -2.356
H -2.731 -1.162 3.789

## C=C(C=O)[C@H]1CC[C@H](C(=O)Nc2cccc(C(F)F)n2)N1, C14H15F2N3O2

Rotational constants (GHz): 0.571, 0.126, 0.111

36
C14H15F2N3O2
H -2.477 -5.010 -1.093
N 0.045 0.766 0.849
C -1.664 -0.822 0.189
H 2.886 4.836 2.373
C 2.772 2.843 1.587
H 0.388 5.009 2.547
C 4.256 2.637 1.487
C -0.908 -4.128 -2.957
C 0.715 1.905 1.287
H -2.262 -3.664 0.152
H -0.439 -2.442 0.643
H -2.380 -1.247 0.895
H 0.620 -0.011 0.548
H -1.427 -5.092 -3.104
N 2.041 1.801 1.194
C -2.010 -4.073 -0.817
H -3.123 -1.355 -1.317
H -1.010 3.069 1.819
C -0.464 -2.155 -1.413
H -2.695 0.353 -1.343
C -1.167 -3.466 -1.659
H 4.508 1.849 0.783
C 0.066 3.044 1.771
F 4.763 2.305 2.705
C -1.163 -1.009 -2.153
C -2.301 -0.650 -1.202
F 4.875 3.786 1.111
O -0.185 -3.670 -3.813
H -1.496 -1.298 -3.146
H -0.466 -0.176 -2.253
C 2.239 4.024 2.080
O -2.165 1.334 1.090
N -0.498 -1.689 -0.026
C 0.855 4.111 2.169
C -1.294 0.545 0.768
H 0.566 -2.261 -1.752

## C=C(C=O)[C@H]1CC[C@@H](C(=O)Nc2cccc(C(F)F)n2)N1, C14H15F2N3O2

Rotational constants (GHz): 0.465, 0.158, 0.127

36
C14H15F2N3O2
C -1.602 1.911 2.030
H 2.731 -1.536 -1.886
H -2.726 -3.191 -1.164
C -0.318 2.492 1.515
H 1.086 2.239 3.164
C 1.626 -3.337 -2.360
H -0.232 0.304 -0.638
F -2.637 -3.607 -3.109
C 0.638 -1.378 -1.435
C 2.020 2.301 1.171
O 2.861 0.522 -1.094
H 1.678 2.866 -0.909
C 1.331 2.124 -0.190
H -3.335 0.746 1.815
H -0.322 3.562 1.749
H 0.831 0.793 2.173
N -0.575 -1.934 -1.419
H 2.935 1.720 1.238
C 0.931 1.880 2.151
H 2.487 -3.879 -2.723
H -0.531 2.977 -0.483
C 0.371 -3.933 -2.352
C -0.689 -3.180 -1.874
H -2.260 0.859 0.312
N 0.654 -0.080 -0.939
H -2.904 1.785 3.784
C -1.968 2.246 3.422
C 1.779 -2.039 -1.900
C -2.440 1.128 1.341
N -0.111 2.252 0.079
H 0.213 -4.943 -2.698
C -2.090 -3.721 -1.869
C 1.707 0.769 -0.795
O -1.314 2.974 4.136
F -2.093 -5.044 -1.564
H 2.267 3.352 1.322

## C=C[C@H]1C[C@@H](N(C2CCCCC2)[C@@H](C)COC(F)(F)F)CS1, C16H26F3NOS

Rotational constants (GHz): 0.245, 0.157, 0.113

48
C16H26F3NOS
C -0.761 -2.241 -0.486
S 3.008 1.948 1.411
H -0.241 -2.112 -1.437
N -0.299 0.138 -0.055
C -1.613 0.767 -0.084
H 5.181 2.629 -1.936
F -2.699 3.616 -2.852
H 6.403 1.271 -1.651
H -2.907 2.171 0.924
H 3.022 2.515 -0.932
H -1.009 -4.376 -0.681
C 5.423 1.686 -1.464
C -1.254 -3.836 1.399
H 1.815 0.610 -1.765
H 0.472 -3.891 0.124
H 0.356 -3.002 2.552
H 0.555 2.006 -0.191
H 1.507 0.170 2.038
F -3.280 1.766 -3.768
O -3.149 1.871 -1.548
C 2.057 0.601 -0.703
H 0.839 -1.426 0.641
C -0.898 -1.391 1.873
F -4.715 2.892 -2.620
C 1.386 1.146 1.572
C 3.178 1.583 -0.389
H -1.212 2.643 0.943
H -1.103 2.184 -1.645
H 0.742 1.760 2.197
H -1.969 -1.188 1.781
C -0.710 -2.815 2.392
C -1.802 1.365 -1.470
H -0.498 -0.669 2.587
C 4.544 1.063 -0.680
H -2.335 -3.697 1.298
C -0.596 -3.665 0.036
H -1.822 -2.045 -0.672
H -1.198 -2.925 3.361
C -1.891 1.792 1.014
C -3.448 2.520 -2.674
H 2.374 -0.411 -0.437
H -2.349 -0.032 0.006
H 4.805 0.126 -0.201
H -1.774 1.341 1.997
C -0.225 -1.209 0.507
C 0.847 1.006 0.139
H -1.658 0.595 -2.225
H -1.098 -4.849 1.773